Bond strengths, calculated (isolated molecules, 298.15 K, machine-learned potential, ±2 kJ/mol)

NCOCc1cn[nH]c1CCO:

bond,radicals formed,bond dissociation enthalpy (kJ/mol)
C-H,NCOCc1[c]n[nH]c1CCO + [H] (hydrogen atom),490.4
C-C,NCOCc1[c][nH]nc1 + [CH2]CO,486.5
C-C,[CH2]OCN + OCCc1[c]cn[nH]1,454.5
O-H,NCOCc1cn[nH]c1CC[O] + [H] (hydrogen atom),452.2
N-H,NCOCC1=C(CCO)[N]N=C1 + [H] (hydrogen atom),444.6
N-H,[NH]COCc1cn[nH]c1CCO + [H] (hydrogen atom),433.1
C-O,[CH2]Cc1[nH]ncc1COCN + [OH] (hydroxyl radical),413.9
C-H,N[CH]OCc1cn[nH]c1CCO + [H] (hydrogen atom),404.3
C-H,NCOCc1cn[nH]c1C[CH]O + [H] (hydrogen atom),394.0
C-H,NCOCc1cn[nH]c1[CH]CO + [H] (hydrogen atom),377.7
C-N,[NH2] (amino radical) + [CH2]OCc1cn[nH]c1CCO,375.9
C-H,NCO[CH]c1cn[nH]c1CCO + [H] (hydrogen atom),373.1
C-O,[CH2]N + [O]Cc1cn[nH]c1CCO,361.3
C-C,[CH2]c1[nH]ncc1COCN + [CH2]O,331.8
C-O,NC[O] + [CH2]c1cn[nH]c1CCO,321.5

NCOc1ccco1:

bond,radicals formed,bond dissociation enthalpy (kJ/mol)
C-H,NCOc1cc[c]o1 + [H] (hydrogen atom),505.1
C-H,NCOc1[c]cco1 + [H] (hydrogen atom),503.3
C-H,NCOc1c[c]co1 + [H] (hydrogen atom),500.2
C-O,NC[O] + [c]1ccco1,455.1
N-H,[NH]COc1ccco1 + [H] (hydrogen atom),432.2
C-H,N[CH]Oc1ccco1 + [H] (hydrogen atom),408.5
C-N,[NH2] (amino radical) + [CH2]Oc1ccco1,380.4
C-O,[CH2]N + [O]c1ccco1,191.9

NCOc1cncnn1:

bond,radicals formed,bond dissociation enthalpy (kJ/mol)
C-H,NCOc1cn[c]nn1 + [H] (hydrogen atom),466.9
C-O,NC[O] + [c]1cncnn1,444.7
N-H,[NH]COc1cncnn1 + [H] (hydrogen atom),441.7
C-H,NCOc1[c]ncnn1 + [H] (hydrogen atom),441.5
C-H,N[CH]Oc1cncnn1 + [H] (hydrogen atom),409.7
C-N,[NH2] (amino radical) + [CH2]Oc1cncnn1,387.0
C-O,[CH2]N + [O]c1cncnn1,331.7